Conformers of CC(=O)O/C=C\OCCCO (computed, isolated molecules, atoms numbered as in the SMILES, hydrogens last, ±0.4 kJ/mol)

conformer	shape	energy above the lowest (kJ/mol)
1	C1-C2-O4-C5 175°; C2-O4-C5-C6 -156°; C5-C6-O7-C8 139°; C6-O7-C8-C9 -80°; O7-C8-C9-C10 -61°	0.00
2	C1-C2-O4-C5 -179°; C2-O4-C5-C6 179°; C5-C6-O7-C8 -153°; C6-O7-C8-C9 174°; O7-C8-C9-C10 -59°	2.16
3	C1-C2-O4-C5 180°; C2-O4-C5-C6 179°; C5-C6-O7-C8 148°; C6-O7-C8-C9 -71°; O7-C8-C9-C10 -42°	7.34
4	C1-C2-O4-C5 179°; C2-O4-C5-C6 176°; C5-C6-O7-C8 -2°; C6-O7-C8-C9 -179°; O7-C8-C9-C10 -60°	9.57
5	C1-C2-O4-C5 178°; C2-O4-C5-C6 178°; C5-C6-O7-C8 -4°; C6-O7-C8-C9 -177°; O7-C8-C9-C10 60°	9.74